Calculated bond dissociation enthalpy by substituent (gas phase, 298.15 K, ±0.5 kcal/mol)

substituent	molecule	product	bond dissociation enthalpy (kcal/mol)
nitro	CCCNC(=O)NC[N+](=O)[O-]	CCCNC(=O)[N]C[N+](=O)[O-] + [H]	106.6
isopropyl	CCCNC(=O)NCC(C)C	CCCNC(=O)[N]CC(C)C + [H]	101.6
hydroxy	CCCNC(=O)NCO	CCCNC(=O)[N]CO + [H]	103.7
fluoro	CCCNC(=O)NCF	CCCNC(=O)[N]CF + [H]	104.2
carboxy	CCCNC(=O)NCC(=O)O	CCCNC(=O)[N]CC(=O)O + [H]	102.1